Isomers (calculated, gas phase, 298.15 K)

**C2H4ClNS (±0.2 kcal/mol)**

isomer: relative enthalpy (kcal/mol)
- NC(=S)CCl: 0.0
- S[N@@]1C[C@H]1Cl: 44.5

**C10H8ClFO2 (±0.2 kcal/mol)**

- O=C(F)/C=C/[C@@H](O)c1ccc(Cl)cc1: 0.0
- O=C(F)/C=C\[C@@H](O)c1ccc(Cl)cc1: 1.2

**C13H20N4O2S (±0.3 kcal/mol)**

- C(=N\c1n[nH]cc1O[C@@H]1CCNC1)/[C@@H]1CCCSOC1: 0.0
- C(=N\c1n[nH]cc1O[C@@H]1CCNC1)/[C@H]1CCCSOC1: 0.8
- C(=N/c1n[nH]cc1O[C@@H]1CCNC1)/[C@H]1CCCSOC1: 2.0
- C(=N/c1n[nH]cc1O[C@@H]1CCNC1)/[C@@H]1CCCSOC1: 3.5

**C7H8BF3O2 (±0.2 kcal/mol)**

- OB(O)/C=C/C=C/C=C/C(F)(F)F: 0.0
- OB(O)/C=C/C=C\C=C\C(F)(F)F: 1.6
- OB(O)/C=C/C=C/C=C\C(F)(F)F: 2.2
- OB(O)/C=C/C=C\C=C/C(F)(F)F: 3.9

**C6H6BrN3O2 (±0.5 kcal/mol)**

- COC(=O)c1nc(N)cc(Br)n1: 0.0
- COc1ncc(Br)nc1C(N)=O: 7.5
- COC(=O)c1nnc(Br)cc1N: 22.8
- O/N=C/c1ccc(NO)c(Br)n1: 79.2

**C16H16N4O2 (±0.9 kcal/mol)**

- O=C(c1cccnc1)c1cncc(CC(=O)N2CCCC2)n1: 0.0
- O=C(N[C@@H]1CCc2ccccc2C1)[C@@H]1Cc2nncnc2O1: 5.0
- NN[C@@]1(C=O)C[C@@H]2c3[nH]ncc3[C@@H](C(=O)c3ccccc3)[C@@H]21: 57.2